Geometry (calculated, isolated molecules, Å, at the energy minimum)

FC(F)(F)n1ccnc1NCC1CCC1, C9H12F3N3

Rotational constants (GHz): 1.138, 0.334, 0.293

27
C9H12F3N3
F -2.43 0.33 -3.30
C -0.23 -0.59 -1.40
H 2.30 2.18 1.94
N -0.22 0.70 -0.95
H -0.91 0.32 2.36
C 1.04 1.01 3.30
H 3.02 0.59 2.27
H 1.83 0.85 -0.78
N 0.79 -1.40 -1.44
H -0.42 1.99 2.00
C 1.03 0.57 1.20
C 0.33 -2.54 -2.07
C 2.09 1.13 2.17
H 0.92 2.23 -0.16
H 0.97 -3.39 -2.23
F -3.49 -1.41 -2.62
C 0.96 1.14 -0.20
F -3.03 0.19 -1.24
H 1.10 -0.52 1.14
N -1.37 -1.17 -1.95
H 1.00 1.79 4.05
C -0.98 -2.44 -2.41
H 1.12 0.04 3.80
C -2.57 -0.52 -2.28
C -0.06 0.98 2.22
H -1.10 1.02 -0.57
H -1.68 -3.10 -2.87

FC(F)(F)n1cnnc1, C3H2F3N3

Rotational constants (GHz): 3.646, 1.287, 1.138

11
C3H2F3N3
H -1.60 -1.45 0.07
F -0.17 -0.63 2.14
H 1.50 1.15 -1.05
F 1.44 0.70 1.57
C 0.18 0.36 1.33
C -0.90 -0.90 -0.54
C 0.70 0.44 -1.11
F -0.59 1.40 1.62
N 0.03 -0.05 -0.01
N 0.22 -0.08 -2.20
N -0.81 -0.94 -1.83

FC(F)(F)n1cnnn1, C2HF3N4

Rotational constants (GHz): 3.700, 1.319, 1.168

10
C2HF3N4
N 0.57 -0.19 2.17
C -0.79 0.61 -0.91
F -0.38 0.04 -2.03
C 0.93 -0.88 0.18
N 1.33 -1.05 1.42
N -0.04 0.06 0.17
H 1.30 -1.38 -0.69
F -2.08 0.39 -0.75
N -0.24 0.48 1.44
F -0.60 1.91 -1.00

FC(F)(F)n1ncnn1, C2HF3N4

Rotational constants (GHz): 3.704, 1.354, 1.196

10
C2HF3N4
F 0.72 -1.84 1.20
N 0.49 0.30 -1.27
F -1.35 -1.76 0.66
C -0.12 -1.53 0.24
N -0.29 0.83 0.76
N 0.49 1.60 -1.17
F 0.13 -2.25 -0.82
N 0.01 -0.13 -0.10
C 0.02 1.90 0.06
H -0.10 2.90 0.43

FC(F)(F)n1nnc(Cl)n1, C2ClF3N4

Rotational constants (GHz): 3.078, 0.642, 0.585

10
C2ClF3N4
N 0.21 1.37 0.16
C -0.90 0.25 1.58
Cl -1.81 -0.08 2.96
N -0.56 -0.66 0.69
C 0.71 -0.48 -1.36
F 1.54 -1.46 -1.03
F -0.24 -0.98 -2.12
F 1.36 0.45 -2.00
N -0.44 1.50 1.28
N 0.13 0.09 -0.16

FC(F)(F)n1nncc1S, C3H2F3N3S

Rotational constants (GHz): 1.565, 1.194, 0.770

12
C3H2F3N3S
F 1.51 1.32 -1.23
C -1.38 -0.07 1.38
C -0.10 -0.05 0.90
S 1.42 -0.11 1.77
H 1.89 -1.20 1.16
C 0.75 0.26 -1.45
F 1.53 -0.81 -1.43
N -0.26 0.15 -0.44
N -1.58 0.23 -0.76
H -1.72 -0.20 2.39
N -2.25 0.10 0.34
F 0.19 0.37 -2.63